Computed conformers (isolated molecules, atoms numbered as in the SMILES, hydrogens last, machine-learned potential, ±0.004 eV)

COC(=O)c1ccncc1[Si](C)(C)C

conformer	shape	relative energy (eV)
1	C1-O2-C3-O4 0°; O2-C3-C5-C6 -2°; C9-C10-Si11-C12 -114°	0.000
2	C1-O2-C3-O4 -3°; O2-C3-C5-C6 154°; C9-C10-Si11-C12 -106°	0.067

COC(=O)c1ccnnc1

conformer	shape	relative energy (eV)
1	C1-O2-C3-O4 0°; O2-C3-C5-C6 -180°	0.000
2	C1-O2-C3-O4 0°; O2-C3-C5-C6 1°	0.011

COC(=O)c1ccnnc1NCc1nccc(C(=O)O)n1

conformer	shape	relative energy (eV)
1	C1-O2-C3-O4 0°; O2-C3-C5-C6 -1°; N9-C10-N11-C12 -4°; C10-N11-C12-C13 -173°; N11-C12-C13-N14 -178°; hydrogen bond N11-H···O4 1.92 Å; hydrogen bond O20-H···N21 2.08 Å	0.000
2	C1-O2-C3-O4 0°; O2-C3-C5-C6 -4°; N9-C10-N11-C12 -9°; C10-N11-C12-C13 -60°; N11-C12-C13-N14 -29°; hydrogen bond N11-H···O4 1.96 Å; hydrogen bond O20-H···N21 2.00 Å	0.042
3	C1-O2-C3-O4 0°; O2-C3-C5-C6 -1°; N9-C10-N11-C12 0°; C10-N11-C12-C13 -179°; N11-C12-C13-N14 0°; hydrogen bond N11-H···O4 1.98 Å; hydrogen bond O20-H···N21 2.01 Å	0.047
4	C1-O2-C3-O4 1°; O2-C3-C5-C6 176°; N9-C10-N11-C12 -2°; C10-N11-C12-C13 179°; N11-C12-C13-N14 176°; hydrogen bond O20-H···N21 1.98 Å	0.147

COC(=O)c1ccnnc1Oc1c(SC)cc2nn[nH]c2c1O

conformer	shape	relative energy (eV)
1	C1-O2-C3-O4 -2°; O2-C3-C5-C6 39°; N9-C10-O11-C12 -46°; C10-O11-C12-C13 -109°; C12-C13-S14-C15 -77°; hydrogen bond O23-H···N9 1.82 Å	0.000
2	C1-O2-C3-O4 0°; O2-C3-C5-C6 -38°; N9-C10-O11-C12 -30°; C10-O11-C12-C13 88°; C12-C13-S14-C15 -114°; hydrogen bond O23-H···O4 1.94 Å	0.003
3	C1-O2-C3-O4 2°; O2-C3-C5-C6 -143°; N9-C10-O11-C12 25°; C10-O11-C12-C13 -86°; C12-C13-S14-C15 113°	0.070
4	C1-O2-C3-O4 0°; O2-C3-C5-C6 19°; N9-C10-O11-C12 -27°; C10-O11-C12-C13 -77°; C12-C13-S14-C15 -72°	0.103